Vibrations, calculated (gas phase, harmonic)

CN(c1nnns1)[C@@]12OCNC[C@@H]1CO[C@H](CCO)[C@H]2[N+](=O)[O-], C11H18N6O5S:

Harmonic vibrations (cm^-1): 35, 48, 54, 71, 75, 78, 105, 134, 148, 155, 165, 185, 200, 213, 217, 255, 275, 299, 319, 338, 359, 369, 400, 402, 425, 437, 479, 515, 549, 568, 583, 593, 614, 615, 631, 667, 680, 712, 748, 770, 789, 798, 823, 856, 902, 908, 931, 938, 953, 967, 981, 982, 1008, 1038, 1053, 1072, 1088, 1095, 1100, 1112, 1130, 1133, 1149, 1160, 1189, 1204, 1213, 1232, 1247, 1270, 1279, 1292, 1306, 1311, 1330, 1336, 1355, 1362, 1379, 1384, 1388, 1395, 1400, 1415, 1416, 1423, 1432, 1436, 1452, 1477, 1492, 1494, 1501, 1510, 1512, 1516, 1520, 1529, 1608, 3016, 3020, 3043, 3048, 3052, 3056, 3066, 3092, 3093, 3104, 3108, 3119, 3146, 3149, 3157, 3184, 3526, 3764
Zero-point energy: 8.915 eV
Entropy at 298.15 K (vibrations below 60 cm^-1 counted as 60): 618.3 J/(mol K)
Rotational constants (GHz): 0.346, 0.238, 0.228

CN(C)[C@@H]1CCC=C[C@@H]1c1ccc([N+](=O)[O-])cc1, C14H18N2O2:

Harmonic vibrations (cm^-1): 39, 42, 56, 74, 104, 138, 149, 190, 211, 228, 256, 276, 304, 308, 323, 354, 369, 423, 444, 462, 479, 516, 518, 539, 612, 635, 654, 713, 729, 739, 774, 799, 852, 860, 869, 887, 890, 920, 982, 987, 990, 1000, 1002, 1035, 1050, 1066, 1073, 1094, 1112, 1121, 1122, 1134, 1167, 1186, 1197, 1199, 1231, 1241, 1269, 1290, 1307, 1322, 1336, 1342, 1358, 1378, 1384, 1388, 1417, 1426, 1444, 1449, 1475, 1484, 1493, 1497, 1507, 1511, 1523, 1531, 1582, 1645, 1652, 1702, 2941, 2964, 3016, 3020, 3036, 3040, 3063, 3072, 3081, 3087, 3120, 3144, 3149, 3171, 3194, 3199, 3231, 3232
Zero-point energy: 8.257 eV
Entropy at 298.15 K (vibrations below 60 cm^-1 counted as 60): 534.8 J/(mol K)
Rotational constants (GHz): 0.778, 0.247, 0.215

C[C@@H](O)[C@@H](O)F, C3H7FO2:

Harmonic vibrations (cm^-1): 100, 238, 251, 269, 368, 402, 488, 558, 594, 718, 836, 923, 982, 1067, 1120, 1158, 1174, 1300, 1319, 1370, 1379, 1418, 1432, 1475, 1503, 1508, 3047, 3086, 3116, 3127, 3142, 3752, 3807
Zero-point energy: 2.915 eV
Entropy at 298.15 K (vibrations below 60 cm^-1 counted as 60): 332.8 J/(mol K)
Rotational constants (GHz): 4.888, 3.029, 2.468

CS(=O)(=O)[C@@H]1CCC(=O)[C@H](C2CC2)C1, C10H16O3S:

Harmonic vibrations (cm^-1): 39, 57, 70, 91, 122, 154, 176, 204, 227, 244, 273, 277, 324, 356, 397, 433, 440, 503, 506, 541, 573, 691, 752, 772, 782, 804, 831, 838, 893, 910, 936, 949, 968, 977, 1001, 1007, 1052, 1073, 1077, 1088, 1114, 1131, 1136, 1149, 1178, 1200, 1209, 1222, 1230, 1267, 1283, 1295, 1316, 1343, 1352, 1360, 1370, 1379, 1388, 1444, 1461, 1466, 1475, 1479, 1497, 1514, 1521, 1778, 2992, 3031, 3037, 3045, 3056, 3064, 3097, 3119, 3124, 3137, 3147, 3167, 3174, 3180, 3227, 3242
Zero-point energy: 6.869 eV
Entropy at 298.15 K (vibrations below 60 cm^-1 counted as 60): 497.4 J/(mol K)
Rotational constants (GHz): 1.095, 0.373, 0.306

COC(=O)CC(=O)S(C)(=O)=O, C5H8O5S:

Harmonic vibrations (cm^-1): 29, 37, 89, 118, 150, 166, 178, 194, 214, 263, 308, 326, 369, 408, 458, 526, 582, 586, 664, 757, 779, 915, 946, 976, 984, 1036, 1096, 1174, 1186, 1217, 1235, 1251, 1346, 1367, 1374, 1446, 1452, 1467, 1482, 1498, 1507, 1782, 1813, 3061, 3072, 3081, 3145, 3158, 3170, 3183, 3191
Zero-point energy: 3.770 eV
Entropy at 298.15 K (vibrations below 60 cm^-1 counted as 60): 459.6 J/(mol K)
Rotational constants (GHz): 1.834, 0.638, 0.589

CC(=O)[C@@H]1O[C@H]1[C@@H](C)[C@@H]1CCCC[C@@]23CCCC[C@@H]2CCCC[C@H]13, C22H36O2:

Harmonic vibrations (cm^-1): 30, 38, 61, 71, 81, 98, 110, 122, 147, 162, 177, 183, 193, 213, 222, 229, 238, 267, 278, 291, 316, 326, 334, 351, 359, 385, 405, 421, 426, 467, 475, 494, 498, 508, 538, 542, 564, 585, 620, 630, 654, 703, 756, 768, 798, 804, 809, 827, 842, 845, 862, 873, 894, 901, 908, 916, 926, 930, 951, 960, 973, 980, 998, 1007, 1025, 1030, 1039, 1046, 1062, 1065, 1077, 1089, 1095, 1101, 1109, 1119, 1130, 1132, 1134, 1147, 1157, 1168, 1179, 1192, 1208, 1219, 1236, 1244, 1251, 1263, 1273, 1279, 1282, 1300, 1303, 1309, 1313, 1315, 1330, 1336, 1340, 1355, 1360, 1364, 1367, 1369, 1376, 1379, 1382, 1386, 1390, 1393, 1395, 1400, 1401, 1405, 1411, 1415, 1417, 1454, 1459, 1469, 1481, 1482, 1488, 1490, 1495, 1496, 1501, 1504, 1506, 1508, 1511, 1514, 1518, 1518, 1537, 1762, 3007, 3009, 3018, 3018, 3019, 3026, 3030, 3031, 3036, 3036, 3041, 3042, 3043, 3044, 3050, 3051, 3056, 3060, 3062, 3064, 3070, 3072, 3073, 3078, 3084, 3087, 3090, 3107, 3114, 3119, 3120, 3123, 3134, 3144, 3155, 3168
Zero-point energy: 14.963 eV
Entropy at 298.15 K (vibrations below 60 cm^-1 counted as 60): 653.0 J/(mol K)
Rotational constants (GHz): 0.330, 0.214, 0.166